## Conformers, calculated (gas phase, atoms numbered as in the SMILES, hydrogens last, machine-learned potential, ±0.1 kcal/mol)

### CSc1ccnc(N(C)C)c1

| conformer | shape | relative energy (kcal/mol) |
| --- | --- | --- |
| 1 | C1-S2-C3-C4 179°; N6-C7-N8-C9 15° | 0.00 |
| 2 | C1-S2-C3-C4 -1°; N6-C7-N8-C9 18° | 0.14 |
| 3 | C1-S2-C3-C4 1°; N6-C7-N8-C9 17° | 0.15 |

### Nc1ccc(CS[C@@H]2CCCC[C@@H]2O)cc1

| conformer | shape | relative energy (kcal/mol) |
| --- | --- | --- |
| 1 | H17-N1-C2-C3 156°; C4-C5-C6-S7 63°; C5-C6-S7-C8 55°; C6-S7-C8-C9 -169°; C12-C13-O14-H33 -165°; S7 on C8 equatorial; O14 on C13 axial | 0.00 |
| 2 | H17-N1-C2-C3 -27°; C4-C5-C6-S7 62°; C5-C6-S7-C8 55°; C6-S7-C8-C9 -170°; C12-C13-O14-H33 -165°; S7 on C8 equatorial; O14 on C13 axial | 0.04 |
| 3 | H17-N1-C2-C3 156°; C4-C5-C6-S7 107°; C5-C6-S7-C8 -58°; C6-S7-C8-C9 -146°; C12-C13-O14-H33 -178°; S7 on C8 equatorial; O14 on C13 axial | 0.93 |
| 4 | H17-N1-C2-C3 157°; C4-C5-C6-S7 -85°; C5-C6-S7-C8 177°; C6-S7-C8-C9 -169°; C12-C13-O14-H33 -165°; S7 on C8 equatorial; O14 on C13 axial | 1.64 |
| 5 | H17-N1-C2-C3 -156°; C4-C5-C6-S7 119°; C5-C6-S7-C8 -55°; C6-S7-C8-C9 -59°; C12-C13-O14-H33 -170°; S7 on C8 equatorial; O14 on C13 axial | 1.95 |